## Isomers (calculated, isolated molecules, 298.15 K, ±1.4 kJ/mol)

### C10H18O

isomer: ΔH relative to the lowest isomer listed (kJ/mol)
- CCCC(=O)/C=C/CC(C)C: 0.0
- CCCC(=O)/C=C\CC(C)C: 8.3

### C17H28N2O3S

- O=C(N[C@@]1(NO)CC[C@@H]2CCO[C@@H]21)[C@H]1SC[C@H]2CCCCC[C@@H]21: 0.0
- O=C(N[C@@]1(NO)CC[C@@H]2CCO[C@@H]21)[C@H]1SC[C@@H]2CCCCC[C@H]21: 0.7
- O=C(N[C@@]1(NO)CC[C@@H]2CCO[C@@H]21)[C@@H]1SC[C@H]2CCCCC[C@@H]21: 14.1
- O=C(N[C@@]1(NO)CC[C@H]2CCO[C@@H]21)[C@@H]1SC[C@@H]2CCCCC[C@@H]21: 42.0

### C6H11N

- CC(C)(C)CC#N: 0.0
- CCCCCC#N: 20.8
- C=CC/C=N/CC: 125.2
- C=CC/N=C/CC: 126.5
- C/C=N/CC1CC1: 148.1
- C=NCC1CCC1: 162.0
- CCC#CCCN: 172.0
- C#CCCCCN: 188.9